**Bond strengths of CC(=O)OCC(CCF)C(F)(F)F (computed, gas phase, 298.15 K, ±0.6 kcal/mol)**

bond  radicals formed                    bond dissociation enthalpy (kcal/mol)
C-F   CC(=O)OCC(CCF)[C](F)F + [F]        127.2
C-F   [CH2]CC(COC(C)=O)C(F)(F)F + [F]    113.5
C-H   CC(=O)OCC(C[CH]F)C(F)(F)F + [H]    100.6
C-H   CC(=O)OCC([CH]CF)C(F)(F)F + [H]    100.5
C-O   C[C]=O + [O]CC(CCF)C(F)(F)F        100.3
C-H   CC(=O)OC[C](CCF)C(F)(F)F + [H]     99.1
C-C   CC(=O)OC[CH]CCF + F[C](F)F         98.9
C-H   [CH2]C(=O)OCC(CCF)C(F)(F)F + [H]   98.7
C-H   CC(=O)O[CH]C(CCF)C(F)(F)F + [H]    98.1
C-C   [CH3] + O=[C]OCC(CCF)C(F)(F)F      95.6
C-C   [CH2]C(COC(C)=O)C(F)(F)F + [CH2]F  92.6
C-C   CC(=O)OC[CH]C(F)(F)F + [CH2]CF     92.5
C-C   [CH2]OC(C)=O + FCC[CH]C(F)(F)F     89.5
C-O   CC([O])=O + [CH2]C(CCF)C(F)(F)F    88.6